Calculated positions (bohr), relaxed molecules. Atoms in the order of the SMILES, hydrogens last

[SiH3][C@@H]1O[C@H]1Cl

Bonds of each atom but hydrogen, with their lengths:
Si1: C2 3.537, H6 2.787, H7 2.782, H8 2.785
C2: Si1 3.537, O3 2.779, C4 2.767, H9 2.050
O3: C2 2.779, C4 2.623
C4: C2 2.767, O3 2.623, Cl5 3.314, H10 2.044
Cl5: C4 3.314

Angles: Si1–C2–O3 115°, Si1–C2–C4 122°, O3–C2–C4 56°, C2–O3–C4 62°, C2–C4–O3 62°, C2–C4–Cl5 120°, O3–C4–Cl5 116°

atom x y z
Si1 -1.918 -2.084 0.362
C2 0.272 0.632 0.942
O3 -0.367 2.951 -0.449
C4 1.847 1.691 -1.072
Cl5 4.684 3.219 -0.298
H6 -0.813 -4.396 1.457
H7 -4.375 -1.561 1.558
H8 -2.222 -2.361 -2.392
H9 0.947 1.034 2.836
H10 1.945 0.874 -2.943

C=CC[C@@H](Br)Cc1ccc(N)cc1

Bonds of each atom but hydrogen, with their lengths:
C1: C2 2.518, H14 2.047, H15 2.041
C2: C1 2.518, C3 2.830, H16 2.047
C3: C2 2.830, C4 2.879, H17 2.066, H18 2.064
C4: C3 2.879, Br5 3.718, C6 2.879, H19 2.054
Br5: C4 3.718
C6: C4 2.879, C7 2.846, H20 2.062, H21 2.060
C7: C6 2.846, C8 2.632, C13 2.637
C8: C7 2.632, C9 2.626, H22 2.044
C9: C8 2.626, C10 2.637, H23 2.045
C10: C9 2.637, N11 2.639, C12 2.640
N11: C10 2.639, H24 1.901, H25 1.901
C12: C10 2.640, C13 2.622, H26 2.044
C13: C7 2.637, C12 2.622, H27 2.048

Angles: C1–C2–C3 124°, C2–C3–C4 115°, C3–C4–Br5 110°, C3–C4–C6 115°, Br5–C4–C6 109°, C4–C6–C7 111°, C6–C7–C8 122°, C6–C7–C13 121°, C8–C7–C13 118°, C7–C8–C9 121°, C8–C9–C10 120°, C9–C10–N11 121°, C9–C10–C12 119°, N11–C10–C12 121°, C10–C12–C13 120°, C7–C13–C12 121°

atom x y z
C1 -4.285 -3.337 2.946
C2 -3.663 -1.250 4.211
C3 -3.126 1.241 2.979
C4 -0.562 2.373 3.639
Br5 -0.435 3.170 7.268
C6 1.695 0.715 2.971
C7 1.887 0.336 0.157
C8 1.282 -1.965 -0.969
C9 1.417 -2.289 -3.571
C10 2.156 -0.295 -5.131
N11 2.412 -0.642 -7.735
C12 2.771 2.018 -4.018
C13 2.632 2.316 -1.417
H14 -4.404 -3.342 0.902
H15 -4.700 -5.083 3.918
H16 -3.558 -1.302 6.255
H17 -3.191 1.021 0.926
H18 -4.584 2.604 3.505
H19 -0.378 4.213 2.746
H20 3.405 1.616 3.688
H21 1.507 -1.101 3.925
H22 0.693 -3.531 0.205
H23 0.955 -4.100 -4.402
H24 2.237 0.953 -8.755
H25 1.332 -2.035 -8.447
H26 3.374 3.575 -5.197
H27 3.133 4.124 -0.596

C[C@@H]1C(=O)NC(=O)[C@@H]1c1ccc(F)cc1

Bonds of each atom but hydrogen, with their lengths:
C1: C2 2.885, H16 2.057, H17 2.060, H18 2.056
C2: C1 2.885, C3 2.870, C8 2.926, H19 2.057
C3: C2 2.870, O4 2.275, N5 2.617
O4: C3 2.275
N5: C3 2.617, C6 2.616, H20 1.905
C6: N5 2.616, O7 2.275, C8 2.882
O7: C6 2.275
C8: C2 2.926, C6 2.882, C9 2.840, H21 2.067
C9: C8 2.840, C10 2.635, C15 2.633
C10: C9 2.635, C11 2.627, H22 2.045
C11: C10 2.627, C12 2.612, H23 2.041
C12: C11 2.612, F13 2.536, C14 2.610
F13: C12 2.536
C14: C12 2.610, C15 2.628, H24 2.041
C15: C9 2.633, C14 2.628, H25 2.044

Angles: C1–C2–C3 108°, C1–C2–C8 115°, C3–C2–C8 104°, C2–C3–O4 128°, C2–C3–N5 107°, O4–C3–N5 125°, C3–N5–C6 115°, N5–C6–O7 125°, N5–C6–C8 107°, O7–C6–C8 128°, C2–C8–C6 104°, C2–C8–C9 116°, C6–C8–C9 115°, C8–C9–C10 119°, C8–C9–C15 122°, C10–C9–C15 119°, C9–C10–C11 121°, C10–C11–C12 118°, C11–C12–F13 119°, C11–C12–C14 122°, F13–C12–C14 119°, C12–C14–C15 119°, C9–C15–C14 121°

atom x y z
C1 1.343 -2.717 2.579
C2 1.195 0.073 3.299
C3 -0.478 0.322 5.618
O4 -0.030 -0.377 7.736
N5 -2.722 1.424 4.844
C6 -2.766 2.159 2.334
O7 -4.582 3.005 1.255
C8 -0.098 1.785 1.310
C9 0.060 0.911 -1.388
C10 2.231 1.466 -2.775
C11 2.546 0.580 -5.228
C12 0.639 -0.867 -6.274
F13 0.917 -1.731 -8.642
C14 -1.549 -1.438 -4.970
C15 -1.827 -0.538 -2.517
H16 2.095 -3.796 4.161
H17 -0.520 -3.460 2.111
H18 2.560 -2.978 0.943
H19 3.076 0.755 3.777
H20 -4.216 1.647 6.004
H21 0.758 3.663 1.430
H22 3.703 2.609 -1.932
H23 4.219 1.003 -6.317
H24 -3.004 -2.553 -5.867
H25 -3.551 -0.948 -1.499